Computed isomers (gas phase, 298.15 K)

**C9H13N3O2 (±0.03 eV)**

isomer	ΔH relative to the lowest isomer listed (eV)
CCO[C@@]1(NN)COc2cccnc21	2.025
COc1ccc(NC(=O)NCN)cc1	0.159
NC[C@@H](C[N+](=O)[O-])c1ccc(N)cc1	2.805
CC(=O)NCC(=O)n1ncc(C)c1C	0.000
O=C(O[C@@H]1CCCNC1)n1cccn1	0.785
C=C[C@@H](C(=O)c1nnno1)C(C)(C)C	3.189

**C12H10O2 (±0.01 eV)**

isomer	ΔH relative to the lowest isomer listed (eV)
C#C[C@@H](O)/C=C\C(=O)c1ccccc1	0.000
C#C[C@@H](O)/C=C/C(=O)c1ccccc1	0.008

**C11H17N5O7 (±0.014 eV)**

isomer	ΔH relative to the lowest isomer listed (eV)
CNC[C@@H](O[C@@]12[C@H](CC[C@@H]1O)OCO[C@@H]2[N+](=O)[O-])c1nnno1	0.000
CNC[C@@H](O[C@@]12[C@@H](O)CC[C@H]1OCO[C@H]2[N+](=O)[O-])c1nnno1	0.103
CNC[C@@H](O[C@@]12[C@H](O)CC[C@H]1OCO[C@@H]2[N+](=O)[O-])c1nnno1	0.071
CNC[C@@H](O[C@@]12[C@H](O)CC[C@@H]1OCO[C@H]2[N+](=O)[O-])c1nnno1	0.134

**C13H24N4O4S (±0.014 eV)**

isomer	ΔH relative to the lowest isomer listed (eV)
CN[C@@H]1[C@@H]2C[C@](C=O)(C(N)=O)CCC[C@@H]2CN[C@@H]1S(N)(=O)=O	0.289
CN[C@@H]1[C@@H]2C[C@@](C=O)(C(N)=O)CCC[C@H]2CN[C@H]1S(N)(=O)=O	0.000
CN[C@@H]1[C@@H]2C[C@](C=O)(C(N)=O)CCC[C@@H]2CN[C@H]1S(N)(=O)=O	0.284
CN[C@@H]1[C@@H]2C[C@](C=O)(C(N)=O)CCC[C@H]2CN[C@@H]1S(N)(=O)=O	0.189